## Conformers (computed, gas phase, atoms numbered as in the SMILES, hydrogens last, ±0.4 kJ/mol)

### CP(C)c1cc(O)no1

conformer,shape,ΔE (kJ/mol)
1,C1-P2-C4-C5 131°; C5-C6-O7-H17 -180°,0.0
2,C1-P2-C4-C5 -50°; C5-C6-O7-H17 180°,8.5
3,C1-P2-C4-C5 -129°; C5-C6-O7-H17 0°,15.0

### COC(CCF)(OC)[S@](C)=O

conformer,shape,ΔE (kJ/mol)
1,C1-O2-C3-C4 59°; O2-C3-C4-C5 172°; C3-C4-C5-F6 170°; O2-C3-O7-C8 -57°; O2-C3-S9-C10 -70°,0.0
2,C1-O2-C3-C4 -39°; O2-C3-C4-C5 -170°; C3-C4-C5-F6 177°; O2-C3-O7-C8 62°; O2-C3-S9-C10 46°,3.1
3,C1-O2-C3-C4 -41°; O2-C3-C4-C5 -168°; C3-C4-C5-F6 80°; O2-C3-O7-C8 57°; O2-C3-S9-C10 44°,3.2
4,C1-O2-C3-C4 172°; O2-C3-C4-C5 -178°; C3-C4-C5-F6 160°; O2-C3-O7-C8 67°; O2-C3-S9-C10 -59°,5.8
5,C1-O2-C3-C4 167°; O2-C3-C4-C5 -72°; C3-C4-C5-F6 174°; O2-C3-O7-C8 180°; O2-C3-S9-C10 -55°,5.9

### C=C(CO/C=C\C#N)C(F)(F)F

conformer,shape,ΔE (kJ/mol)
1,C1-C2-C3-O4 -10°; C2-C3-O4-C5 -79°; C3-O4-C5-C6 166°; C1-C2-C9-F10 -4°,0.0
2,C1-C2-C3-O4 -132°; C2-C3-O4-C5 73°; C3-O4-C5-C6 16°; C1-C2-C9-F10 -134°,0.6
3,C1-C2-C3-O4 -1°; C2-C3-O4-C5 176°; C3-O4-C5-C6 178°; C1-C2-C9-F10 -2°,1.3
4,C1-C2-C3-O4 0°; C2-C3-O4-C5 -180°; C3-O4-C5-C6 0°; C1-C2-C9-F10 -121°,2.5

### CC(C)CC(=O)/C=C/CC1CC1

conformer,shape,ΔE (kJ/mol)
1,C1-C2-C4-C5 -70°; C2-C4-C5-O6 -9°; C4-C5-C7-C8 -1°; C7-C8-C9-C10 119°; C8-C9-C10-C11 154°,0.0
2,C1-C2-C4-C5 168°; C2-C4-C5-O6 -10°; C4-C5-C7-C8 2°; C7-C8-C9-C10 -118°; C8-C9-C10-C11 -83°,0.1
3,C1-C2-C4-C5 -173°; C2-C4-C5-O6 -98°; C4-C5-C7-C8 3°; C7-C8-C9-C10 -4°; C8-C9-C10-C11 154°,2.1
4,C1-C2-C4-C5 168°; C2-C4-C5-O6 -10°; C4-C5-C7-C8 -179°; C7-C8-C9-C10 -119°; C8-C9-C10-C11 81°,2.2
5,C1-C2-C4-C5 70°; C2-C4-C5-O6 8°; C4-C5-C7-C8 -178°; C7-C8-C9-C10 -118°; C8-C9-C10-C11 84°,2.2

### CC(C)CC(=O)/C=C\CC1CC1

conformer,shape,ΔE (kJ/mol)
1,C1-C2-C4-C5 167°; C2-C4-C5-O6 -10°; C4-C5-C7-C8 -167°; C7-C8-C9-C10 -107°; C8-C9-C10-C11 153°,0.0
2,C1-C2-C4-C5 60°; C2-C4-C5-O6 -112°; C4-C5-C7-C8 -155°; C7-C8-C9-C10 -109°; C8-C9-C10-C11 154°,1.1
3,C1-C2-C4-C5 167°; C2-C4-C5-O6 -9°; C4-C5-C7-C8 163°; C7-C8-C9-C10 91°; C8-C9-C10-C11 151°,1.4
4,C1-C2-C4-C5 166°; C2-C4-C5-O6 -7°; C4-C5-C7-C8 162°; C7-C8-C9-C10 -144°; C8-C9-C10-C11 -82°,1.6
5,C1-C2-C4-C5 70°; C2-C4-C5-O6 11°; C4-C5-C7-C8 176°; C7-C8-C9-C10 -166°; C8-C9-C10-C11 154°,1.8

### C#COB(O)[C@H]1CN[C@]2(C)C[C@H](C#C)C[C@@H]2C1

conformer,shape,ΔE (kJ/mol)
1,C2-O3-B4-O5 1°; O3-B4-O5-H19 -1°; O3-B4-C6-C7 -176°; B4 on C6 equatorial; C10 on C9 axial; C11 on C9 equatorial; C15 on C16 axial,0.0
2,C2-O3-B4-O5 0°; O3-B4-O5-H19 1°; O3-B4-C6-C7 25°; B4 on C6 equatorial; C10 on C9 axial; C11 on C9 equatorial; C15 on C16 axial,0.4
3,C2-O3-B4-O5 -180°; O3-B4-O5-H19 0°; O3-B4-C6-C7 77°; B4 on C6 equatorial; C10 on C9 axial; C11 on C9 equatorial; C15 on C16 axial,1.4
4,C2-O3-B4-O5 177°; O3-B4-O5-H19 -179°; O3-B4-C6-C7 164°; B4 on C6 equatorial; C10 on C9 axial; C11 on C9 equatorial; C15 on C16 axial,6.0
5,C2-O3-B4-O5 0°; O3-B4-O5-H19 -180°; O3-B4-C6-C7 -70°; B4 on C6 equatorial; C10 on C9 axial; C11 on C9 equatorial; C15 on C16 axial,9.3